A distorted molecule: calculated positions (Å), relaxed positions (Å), forces (eV/Å, ±0.009) and work on the way back, half of force times distance (eV); atoms in the order of the SMILES, hydrogens last

## CC(=O)C[C@H](NS(C)(=O)=O)C(=O)O

{"atoms": ["C", "C", "O", "C", "C", "N", "S", "C", "O", "O", "C", "O", "O", "H", "H", "H", "H", "H", "H", "H", "H", "H", "H", "H"],
 "positions": [[0.568, 1.889, 3.049], [0.475, 1.368, 1.634], [1.381, 1.568, 0.888], [-0.772, 0.5, 1.249], [-0.702, -0.018, -0.162], [0.62, -0.943, -0.259], [0.365, -2.418, -0.816], [0.259, -2.231, -2.688], [-0.899, -2.929, -0.446], [1.612, -3.102, -0.622], [-0.513, 0.924, -1.074], [0.239, 0.988, -2.049], [-1.288, 2.146, -0.983], [-0.342, 2.359, 3.255], [1.25, 2.602, 3.185], [0.746, 1.016, 3.76], [-1.702, 1.036, 1.461], [-0.896, -0.269, 1.987], [-1.491, -0.62, -0.275], [1.439, -0.496, -0.287], [0.133, -2.992, -3.078], [1.276, -1.707, -3.128], [-0.402, -1.457, -2.995], [-1.316, 2.629, -1.612]],
 "relaxed_positions": [[0.534, 1.843, 3.097], [0.462, 1.376, 1.672], [1.321, 1.64, 0.856], [-0.738, 0.543, 1.281], [-0.6, -0.02, -0.128], [0.517, -0.935, -0.206], [0.364, -2.402, -0.902], [0.314, -2.156, -2.649], [-0.917, -2.898, -0.505], [1.568, -3.103, -0.604], [-0.492, 1.058, -1.195], [0.182, 0.982, -2.184], [-1.306, 2.099, -0.933], [-0.408, 2.299, 3.397], [1.351, 2.548, 3.216], [0.698, 0.98, 3.743], [-1.631, 1.164, 1.366], [-0.848, -0.286, 1.982], [-1.505, -0.589, -0.351], [1.423, -0.506, -0.331], [0.222, -3.143, -3.093], [1.234, -1.672, -2.963], [-0.543, -1.539, -2.9], [-1.199, 2.719, -1.665]],
 "forces": [[-2.066, -4.141, -0.023], [-0.923, -0.518, 1.451], [0.773, -0.058, -1.678], [0.404, 1.511, 1.155], [5.035, -4.121, 5.934], [-7.605, -0.795, 1.347], [2.742, -0.078, -4.278], [5.469, 14.406, 6.577], [-0.801, 0.039, 1.079], [-0.74, -0.09, 0.57], [1.261, 10.072, -9.629], [-0.793, -1.703, 1.83], [-0.203, -12.003, 15.314], [-1.764, 0.369, 0.788], [3.188, 2.41, 0.109], [-0.377, 1.163, -0.847], [0.162, 0.588, -0.564], [0.529, -0.955, 0.084], [-2.985, -2.344, -0.995], [3.819, 1.877, -0.424], [-2.304, -13.174, -6.365], [-2.049, -1.657, 1.556], [-1.197, 0.289, 0.214], [0.423, 8.91, -13.207]],
 "work": [[0.13], [0.031], [0.002], [0.058], [0.362], [0.424], [0.182], [0.819], [-0.024], [0.021], [1.271], [-0.096], [0.667], [0.103], [0.098], [-0.005], [0.07], [0.021], [0.022], [-0.031], [0.94], [0.142], [0.083], [0.776]]}

Sum of the work: 6.066 eV. Energy above the relaxed shape: 5.587 eV